Reaction enthalpies from bond strengths, calculated (isolated molecules, 298.15 K, bond dissociation enthalpies in kJ/mol, ±3 kJ/mol):

C=Cc1ccc2nc(-c3ccccc3)[nH]c2c1 + Cl → C=Cc1ccc2nc(-c3ccccc3)[nH]c2c1Cl + [H][H]; broken C-H in C=Cc1ccc2nc(-c3ccccc3)[nH]c2c1 474, Cl-H in Cl 431; formed C-Cl in C=Cc1ccc2nc(-c3ccccc3)[nH]c2c1Cl 408, H-H in [H][H] 435; ΔH 905 - 843 = 62 kJ/mol